Bonds broken and formed, computed (gas phase, 298.15 K, bond dissociation enthalpies in kJ/mol, ±2 kJ/mol):

COCC(=O)C=CCS + hydrogen chloride, Cl → COCC(=O)Cl + C=CCS
Broken: C-C in COCC(=O)C=CCS 402.4, Cl-H in hydrogen chloride, Cl 431.1
Formed: C-Cl in COCC(=O)Cl 351.4, C-H in C=CCS 466.2
ΔH = 833.5 - 817.6 = 15.9 kJ/mol

CSc1ccc(C#N)nn1 + hydrogen sulfide, S → CSc1ccc(S)nn1 + hydrogen cyanide, C#N
Broken: C-C in CSc1ccc(C#N)nn1 529.0, S-H in hydrogen sulfide, S 380.5
Formed: C-S in CSc1ccc(S)nn1 359.7, C-H in hydrogen cyanide, C#N 528.3
ΔH = 909.5 - 888.0 = 21.5 kJ/mol

CCCC(O)C=O + hydrogen peroxide, OO → water, O + CCC(O)C(O)C=O
Broken: H-C in CCCC(O)C=O 418.0, O-O in hydrogen peroxide, OO 209.5
Formed: H-O in water, O 496.4, C-O in CCC(O)C(O)C=O 407.2
ΔH = 627.5 - 903.6 = -276.1 kJ/mol